# Computed enthalpies of homolysis (gas phase, 298.15 K, some bonds left out, ±2 kJ/mol)

## C=CCC(=O)OC(C)=O

bond	radicals formed	enthalpy of homolysis (kJ/mol)
C-C	[CH]=C + [CH2]C(=O)OC(C)=O	401.3
C-C	[CH2]C=C + CC(=O)O[C]=O	313.6
C-O	C=CC[C]=O + CC([O])=O	374.9
C-O	C=CCC([O])=O + C[C]=O	377.8
C-C	C=CCC(=O)O[C]=O + [CH3]	381.4
C-H	[CH]=CCC(=O)OC(C)=O + [H]	468.3
C-H	C=[C]CC(=O)OC(C)=O + [H]	455.2
C-H	C=C[CH]C(=O)OC(C)=O + [H]	342.2
C-H	[CH2]C(=O)OC(=O)CC=C + [H]	412.9

## CC(=O)OC(=O)CCN

bond	radicals formed	enthalpy of homolysis (kJ/mol)
C-C	[CH3] + NCCC(=O)O[C]=O	379.1
C-O	C[C]=O + NCCC([O])=O	377.8
C-O	CC([O])=O + NCC[C]=O	376.1
C-C	CC(=O)O[C]=O + [CH2]CN	382.7
C-C	[CH2]C(=O)OC(C)=O + [CH2]N	332.4
C-N	[CH2]CC(=O)OC(C)=O + [NH2]	364.4
C-H	[CH2]C(=O)OC(=O)CCN + [H]	415.3
C-H	CC(=O)OC(=O)[CH]CN + [H]	402.5
C-H	CC(=O)OC(=O)C[CH]N + [H]	383.6
N-H	CC(=O)OC(=O)CC[NH] + [H]	422.0

## CC(=O)OC(=O)CCl

bond	radicals formed	enthalpy of homolysis (kJ/mol)
C-C	[CH3] + O=[C]OC(=O)CCl	387.9
C-O	C[C]=O + [O]C(=O)CCl	381.4
C-O	CC([O])=O + O=[C]CCl	369.8
C-C	CC(=O)O[C]=O + [CH2]Cl	353.5
C-Cl	[CH2]C(=O)OC(C)=O + [Cl]	318.7
C-H	[CH2]C(=O)OC(=O)CCl + [H]	412.9
C-H	CC(=O)OC(=O)[CH]Cl + [H]	382.5

## CC(=O)OC(=O)CN

bond	radicals formed	enthalpy of homolysis (kJ/mol)
C-C	[CH3] + NCC(=O)O[C]=O	379.4
C-O	CC([O])=O + NC[C]=O	370.9
C-C	CC(=O)O[C]=O + [CH2]N	346.2
C-N	[CH2]C(=O)OC(C)=O + [NH2]	341.1
C-H	[CH2]C(=O)OC(=O)CN + [H]	411.9
C-H	CC(=O)OC(=O)[CH]N + [H]	328.1
N-H	CC(=O)OC(=O)C[NH] + [H]	423.5

## CC(=O)OC(=O)CS

bond	radicals formed	enthalpy of homolysis (kJ/mol)
C-C	[CH3] + O=[C]OC(=O)CS	386.3
C-O	C[C]=O + [O]C(=O)CS	378.8
C-O	CC([O])=O + O=[C]CS	373.1
C-C	CC(=O)O[C]=O + [CH2]S	344.1
C-S	[CH2]C(=O)OC(C)=O + [SH]	288.7
C-H	[CH2]C(=O)OC(=O)CS + [H]	415.1
C-H	CC(=O)OC(=O)[CH]S + [H]	352.0
S-H	CC(=O)OC(=O)C[S] + [H]	366.1

## CCC(=O)OC(C)=O

bond	radicals formed	enthalpy of homolysis (kJ/mol)
C-C	[CH3] + [CH2]C(=O)OC(C)=O	359.3
C-C	[CH2]C + CC(=O)O[C]=O	375.3
C-O	CC[C]=O + CC([O])=O	373.7
C-O	CCC([O])=O + C[C]=O	375.1
C-C	CCC(=O)O[C]=O + [CH3]	377.8
C-H	[CH2]CC(=O)OC(C)=O + [H]	426.6
C-H	C[CH]C(=O)OC(C)=O + [H]	386.5
C-H	[CH2]C(=O)OC(=O)CC + [H]	410.0

## CCCC(=O)OC(C)=O

bond	radicals formed	enthalpy of homolysis (kJ/mol)
C-C	[CH3] + [CH2]CC(=O)OC(C)=O	376.1
C-C	[CH2]C + [CH2]C(=O)OC(C)=O	355.0
C-C	[CH2]CC + CC(=O)O[C]=O	376.5
C-O	CCC[C]=O + CC([O])=O	373.9
C-O	CCCC([O])=O + C[C]=O	374.6
C-C	CCCC(=O)O[C]=O + [CH3]	378.0
C-H	[CH2]CCC(=O)OC(C)=O + [H]	425.4
C-H	C[CH]CC(=O)OC(C)=O + [H]	414.6
C-H	CC[CH]C(=O)OC(C)=O + [H]	389.5
C-H	[CH2]C(=O)OC(=O)CCC + [H]	408.8

## C#CCC(=O)OC(C)C

bond	radicals formed	enthalpy of homolysis (kJ/mol)
C-C	[C]#C + [CH2]C(=O)OC(C)C	496.4
C-C	C#C[CH2] + CC(C)O[C]=O	330.6
C-O	C#CC[C]=O + CC(C)[O]	423.4
C-O	C#CCC([O])=O + C[CH]C	381.1
C-C	C#CCC(=O)O[CH]C + [CH3]	375.9
C-H	[C]#CCC(=O)OC(C)C + [H]	559.2
C-H	C#C[CH]C(=O)OC(C)C + [H]	357.6
C-H	C#CCC(=O)O[C](C)C + [H]	415.8
C-H	C#CCC(=O)OC([CH2])C + [H]	430.0